## Isomers (computed, gas phase, 298.15 K)

### C9H13N2O6P (±0.3 kcal/mol)

isomer: relative enthalpy (kcal/mol)
COC(=O)C[P@@](C)[C@H](C)Oc1oncc1[N+](=O)[O-]: 0.0
COC(=O)C[P@@](C)[C@@H](C)Oc1oncc1[N+](=O)[O-]: 0.0

### C9H12O5 (±0.6 kcal/mol)

CC(=O)C/C=C\C(=O)OCCC(=O)O: 0.0
CO[C@@](O)(COC(C)=O)c1ccco1: 22.5

### C12H11NO4 (±0.3 kcal/mol)

C=C/C=C(/OC)C(=O)c1ccc([N+](=O)[O-])cc1: 0.0
C=C/C=C(\OC)C(=O)c1ccc([N+](=O)[O-])cc1: 0.0

### C9H17BN2O4 (±0.3 kcal/mol)

CCO[C@@H](O[C@]1(C#N)C[C@@H]1N(C)C)B(O)O: 0.0
CCO[C@@H](O[C@@]1(C#N)C[C@@H]1N(C)C)B(O)O: 0.9
CCO[C@@H](O[C@]1(C#N)C[C@H]1N(C)C)B(O)O: 1.0
CCO[C@@H](O[C@@]1(C#N)C[C@H]1N(C)C)B(O)O: 3.3